Reaction enthalpies from bond strengths, computed (gas phase, 298.15 K, bond dissociation enthalpies in kJ/mol, machine-learned potential, ±2 kJ/mol)

N#CC1CC(C(F)(F)F)OC1=O + Cl -> N#CC1CC(Cl)(C(F)(F)F)OC1=O + [H][H]: ΔH 74 kJ/mol
  broken: C-H in N#CC1CC(C(F)(F)F)OC1=O 416, Cl-H in Cl 431
  formed: C-Cl in N#CC1CC(Cl)(C(F)(F)F)OC1=O 338, H-H in [H][H] 435

Fc1cc(Cc2ccccc2)no1 + CCl -> CF + Clc1cc(Cc2ccccc2)no1: ΔH 13 kJ/mol
  broken: F-C in Fc1cc(Cc2ccccc2)no1 540, C-Cl in CCl 350
  formed: F-C in CF 461, C-Cl in Clc1cc(Cc2ccccc2)no1 416

CC(=O)N=CCF + F -> CC(=O)F + N=CCF: ΔH -2 kJ/mol
  broken: C-N in CC(=O)N=CCF 320, F-H in F 570
  formed: C-F in CC(=O)F 509, N-H in N=CCF 383

O=CCC(=O)Nc1ccccc1 + F -> O=C(CF)Nc1ccccc1 + C=O: ΔH 84 kJ/mol
  broken: C-C in O=CCC(=O)Nc1ccccc1 335, F-H in F 570
  formed: C-F in O=C(CF)Nc1ccccc1 453, C-H in C=O 368